Geometry, computed (gas phase, Å, at the energy minimum)

C=C(C)/C=C\C=N\N(C)C, C8H14N2

24
C=C(C)/C=C\C=N\N(C)C
H 0.995 0.848 2.002
H -0.246 -0.383 2.222
H -1.443 1.567 -1.350
N 1.095 -1.182 -2.106
H 2.167 -1.410 -0.319
C -0.033 0.161 -0.626
C -1.613 2.367 3.050
H -0.024 -2.636 -3.169
H -2.374 3.090 2.789
N 0.160 -0.233 -1.842
H -1.361 2.260 4.096
H 0.762 -2.488 -0.474
C 0.047 0.631 2.496
H 0.499 -0.267 0.212
C 0.776 -1.902 -3.323
H -2.148 2.604 0.586
C -1.399 1.830 0.713
H 0.210 0.659 3.571
H 0.451 -1.182 -4.067
H 2.231 -2.769 -1.439
C -1.006 1.627 2.106
C -0.993 1.226 -0.426
C 1.583 -2.004 -1.021
H 1.665 -2.417 -3.680

Rotational constants (GHz): 3.548, 0.533, 0.470

C=C(C)/C=C\C=N/O, C6H9NO

17
C=C(C)/C=C\C=N/O
O -2.025 -2.438 1.920
H 1.417 2.497 -2.158
H -1.611 0.802 -1.218
N -0.652 -2.181 2.010
H -0.400 2.269 -2.408
H -2.171 -0.845 0.288
H -2.143 -3.120 2.584
H 2.582 1.281 -0.584
H 0.781 -1.065 1.255
H 2.005 -0.370 -0.363
C 0.503 1.990 -1.884
C 1.756 0.680 -0.211
C -1.132 -0.552 0.261
C 0.488 1.049 -0.925
C -0.793 0.415 -0.620
C -0.276 -1.265 1.190
H 1.670 0.851 0.862

Rotational constants (GHz): 5.958, 0.930, 0.809

C=C(C)/C=C\C=N\O, C6H9NO

17
C=C(C)/C=C\C=N\O
C 0.261 -1.685 -0.279
H -0.261 0.221 1.831
O -0.025 -3.814 0.197
H -0.391 -1.547 0.573
C 0.803 -0.586 -1.050
H -1.390 1.575 1.828
C -0.118 2.842 0.014
H 0.436 3.344 -0.767
H 1.147 1.369 -1.601
H -1.683 0.178 0.793
H 0.282 -4.647 -0.166
H 1.430 -0.906 -1.872
H -0.663 3.457 0.716
C 0.632 0.742 -0.882
N 0.579 -2.874 -0.643
C -0.909 0.829 1.200
C -0.131 1.501 0.106

Rotational constants (GHz): 5.554, 0.906, 0.782